# Computed enthalpies of isomers (isolated molecules, 298.15 K, from a machine-learned potential, ±1.8 kJ/mol)

## C10H10N2

isomer	relative enthalpy (kJ/mol)
CC#C[C@@H]1N[C@H]1c1ccncc1	301.1
C=C(C)c1nccc(C#CC)n1	227.4
N#CC[C@H]1C=C[C@@H](CC#N)C=C1	150.1
N#CC[C@@H]1C[C@H]1c1ccncc1	145.3
C=Cc1cccc(NCC#N)c1	129.3
N#CC/C=N/Cc1ccccc1	119.2
C/N=C(\C#N)Cc1ccccc1	113.4
C(=C\c1ccc[nH]1)/c1cc[nH]c1	103.8
c1ccc(Cc2cc[nH]n2)cc1	75.4
NCc1ccc2ccncc2c1	28.8
NCc1ccc2cccnc2c1	24.1
Cc1c[nH]c(-c2ccccc2)n1	0.0

## C18H23N5O

isomer	relative enthalpy (kJ/mol)
O=C(Cc1c[nH]c2nncnc12)[C@@]12CCC[C@H]1[C@@H]1CCCC[C@H]1N2	78.6
O=C(Cc1c[nH]c2nncnc12)[C@@]12CCC[C@@H]1[C@@H]1CCCC[C@H]1N2	8.6
O=C(Cc1c[nH]c2nncnc12)[C@@]12CCC[C@@H]1[C@H]1CCCC[C@H]1N2	3.9
O=C(Cc1c[nH]c2nncnc12)[C@@]12CCC[C@@H]1[C@H]1CCCC[C@@H]1N2	0.0